**Conformers (computed, isolated molecules, atoms numbered as in the SMILES, hydrogens last, from a machine-learned potential, ±0.1 kcal/mol)**

**N[C@](O)(F)[C@]12C[C@H](C(=O)O)C[C@H]1[C@@H](O)[C@H](C(=O)O)[C@H](Br)N2**

{"conformer": "1", "shape": "H22-N1-C2-O3 37°; N1-C2-O3-H24 -179°; N1-C2-C5-C6 50°; C6-C7-C8-O9 -73°; C7-C8-O10-H28 -178°", "relative_energy_kcal_per_mol": 0.00}
{"conformer": "2", "shape": "H22-N1-C2-O3 44°; N1-C2-O3-H24 162°; N1-C2-C5-C6 47°; C6-C7-C8-O9 -12°; C7-C8-O10-H28 178°; hydrogen bond N1-H···O9 2.17 Å", "relative_energy_kcal_per_mol": 1.92}
{"conformer": "3", "shape": "H22-N1-C2-O3 60°; N1-C2-O3-H24 -178°; N1-C2-C5-C6 45°; C6-C7-C8-O9 -107°; C7-C8-O10-H28 -177°; hydrogen bond O18-H···O14 1.76 Å", "relative_energy_kcal_per_mol": 3.69}
{"conformer": "4", "shape": "H22-N1-C2-O3 159°; N1-C2-O3-H24 -84°; N1-C2-C5-C6 -85°; C6-C7-C8-O9 -102°; C7-C8-O10-H28 -178°; C2 on C5 axial; C6 on C5 axial; C11 on C12 axial; O14 on C13 equatorial; C16 on C15 equatorial; Br20 on C19 axial", "relative_energy_kcal_per_mol": 3.91}
{"conformer": "5", "shape": "H22-N1-C2-O3 158°; N1-C2-O3-H24 -35°; N1-C2-C5-C6 164°; C6-C7-C8-O9 -138°; C7-C8-O10-H28 178°", "relative_energy_kcal_per_mol": 5.39}

**CC(C)[C@H]1CC[C@H]2S[C@H]3CNCS[C@@H]3C[C@@H]2C1**

{"conformer": "1", "shape": "C1-C2-C4-C5 -178°; C2 on C4 axial; S8 on C7 equatorial; C15 on C16 equatorial; C6 on C7 equatorial; C10 on C9 equatorial; S13 on C14 equatorial; C17 on C16 equatorial; S8 on C9 equatorial; C15 on C14 equatorial", "relative_energy_kcal_per_mol": 0.00}
{"conformer": "2", "shape": "C1-C2-C4-C5 -79°; C2 on C4 axial; S8 on C7 equatorial; C15 on C16 equatorial; C6 on C7 equatorial; C10 on C9 equatorial; S13 on C14 equatorial; C17 on C16 equatorial; S8 on C9 equatorial; C15 on C14 equatorial", "relative_energy_kcal_per_mol": 3.37}
{"conformer": "3", "shape": "C1-C2-C4-C5 73°; C2 on C4 axial; S8 on C7 equatorial; C15 on C16 equatorial; C6 on C7 equatorial; C10 on C9 equatorial; S13 on C14 equatorial; C17 on C16 equatorial; S8 on C9 equatorial; C15 on C14 equatorial", "relative_energy_kcal_per_mol": 3.40}
{"conformer": "4", "shape": "C1-C2-C4-C5 60°", "relative_energy_kcal_per_mol": 5.72}
{"conformer": "5", "shape": "C1-C2-C4-C5 -178°", "relative_energy_kcal_per_mol": 7.65}

**CC(C)[C@H]1CC[C@H]2S[C@@H]3CNCS[C@H]3C[C@@H]2C1**

{"conformer": "1", "shape": "C1-C2-C4-C5 176°", "relative_energy_kcal_per_mol": 0.00}
{"conformer": "2", "shape": "C1-C2-C4-C5 -84°", "relative_energy_kcal_per_mol": 3.50}
{"conformer": "3", "shape": "C1-C2-C4-C5 74°", "relative_energy_kcal_per_mol": 3.57}
{"conformer": "4", "shape": "C1-C2-C4-C5 61°", "relative_energy_kcal_per_mol": 7.27}

**c1ccc2c(c1)CC[C@H](NCn1ccnn1)S2**

{"conformer": "1", "shape": "C8-C9-N10-C11 178°; C9-N10-C11-N12 -53°; N10-C11-N12-C13 109°", "relative_energy_kcal_per_mol": 0.00}
{"conformer": "2", "shape": "C8-C9-N10-C11 171°; C9-N10-C11-N12 -55°; N10-C11-N12-C13 101°", "relative_energy_kcal_per_mol": 1.62}
{"conformer": "3", "shape": "C8-C9-N10-C11 92°; C9-N10-C11-N12 -59°; N10-C11-N12-C13 -80°", "relative_energy_kcal_per_mol": 1.87}
{"conformer": "4", "shape": "C8-C9-N10-C11 165°; C9-N10-C11-N12 74°; N10-C11-N12-C13 -109°", "relative_energy_kcal_per_mol": 1.88}
{"conformer": "5", "shape": "C8-C9-N10-C11 168°; C9-N10-C11-N12 173°; N10-C11-N12-C13 -82°", "relative_energy_kcal_per_mol": 3.08}

**Nc1ccc([C@H](C=O)COc2ccccc2)cc1**

{"conformer": "1", "shape": "H19-N1-C2-C3 -27°; C4-C5-C6-C7 -129°; C5-C6-C7-O8 -119°; C5-C6-C9-O10 -65°; C6-C9-O10-C11 179°", "relative_energy_kcal_per_mol": 0.00}
{"conformer": "2", "shape": "H19-N1-C2-C3 157°; C4-C5-C6-C7 -127°; C5-C6-C7-O8 -100°; C5-C6-C9-O10 -170°; C6-C9-O10-C11 -177°", "relative_energy_kcal_per_mol": 0.11}
{"conformer": "3", "shape": "H19-N1-C2-C3 157°; C4-C5-C6-C7 48°; C5-C6-C7-O8 -124°; C5-C6-C9-O10 -56°; C6-C9-O10-C11 -71°", "relative_energy_kcal_per_mol": 0.66}
{"conformer": "4", "shape": "H19-N1-C2-C3 -26°; C4-C5-C6-C7 -132°; C5-C6-C7-O8 -124°; C5-C6-C9-O10 -58°; C6-C9-O10-C11 -71°", "relative_energy_kcal_per_mol": 0.67}
{"conformer": "5", "shape": "H19-N1-C2-C3 27°; C4-C5-C6-C7 50°; C5-C6-C7-O8 -153°; C5-C6-C9-O10 61°; C6-C9-O10-C11 178°", "relative_energy_kcal_per_mol": 1.31}

**CC(C)(C)[C@H]1CO[C@H](N)C1**

{"conformer": "1", "shape": "C1-C2-C5-C6 56°; O7-C8-N9-H24 -57°", "relative_energy_kcal_per_mol": 0.00}
{"conformer": "2", "shape": "C1-C2-C5-C6 -65°; O7-C8-N9-H24 -60°", "relative_energy_kcal_per_mol": 0.56}
{"conformer": "3", "shape": "C1-C2-C5-C6 64°; O7-C8-N9-H24 -178°", "relative_energy_kcal_per_mol": 1.53}
{"conformer": "4", "shape": "C1-C2-C5-C6 56°; O7-C8-N9-H24 76°", "relative_energy_kcal_per_mol": 4.07}
{"conformer": "5", "shape": "C1-C2-C5-C6 -64°; O7-C8-N9-H24 168°", "relative_energy_kcal_per_mol": 4.22}